Conformers, computed (isolated molecules, atoms numbered as in the SMILES, hydrogens last, machine-learned potential, ±0.1 kcal/mol)

CC(C)(OC(=O)C#C[C@H]1CS[C@H]([C@@H](N)NO)C1)[C@H](CF)S(C)(=O)=O:

{"conformer": "1", "shape": "C1-C2-O4-C5 -61°; C2-O4-C5-O6 2°; S11-C12-C13-N14 -58°; C12-C13-N14-H36 -177°; C12-C13-N15-O16 168°", "relative_energy_kcal_per_mol": 0.00}
{"conformer": "2", "shape": "C1-C2-O4-C5 178°; C2-O4-C5-O6 -1°; S11-C12-C13-N14 -73°; C12-C13-N14-H36 167°; C12-C13-N15-O16 178°", "relative_energy_kcal_per_mol": 3.13}
{"conformer": "3", "shape": "C1-C2-O4-C5 58°; C2-O4-C5-O6 -1°; S11-C12-C13-N14 -59°; C12-C13-N14-H36 -176°; C12-C13-N15-O16 169°", "relative_energy_kcal_per_mol": 3.23}
{"conformer": "4", "shape": "C1-C2-O4-C5 175°; C2-O4-C5-O6 1°; S11-C12-C13-N14 68°; C12-C13-N14-H36 -172°; C12-C13-N15-O16 -44°", "relative_energy_kcal_per_mol": 3.37}
{"conformer": "5", "shape": "C1-C2-O4-C5 -69°; C2-O4-C5-O6 4°; S11-C12-C13-N14 -71°; C12-C13-N14-H36 165°; C12-C13-N15-O16 178°", "relative_energy_kcal_per_mol": 3.92}

CC(C)(OC(=O)C#C[C@H]1CS[C@H]([C@@H](N)NO)C1)[C@@H](CF)S(C)(=O)=O:

{"conformer": "1", "shape": "C1-C2-O4-C5 -58°; C2-O4-C5-O6 -5°; S11-C12-C13-N14 -60°; C12-C13-N14-H36 61°; C12-C13-N15-O16 -178°", "relative_energy_kcal_per_mol": 0.00}
{"conformer": "2", "shape": "C1-C2-O4-C5 -175°; C2-O4-C5-O6 -3°; S11-C12-C13-N14 173°; C12-C13-N14-H36 -170°; C12-C13-N15-O16 -65°", "relative_energy_kcal_per_mol": 0.38}
{"conformer": "3", "shape": "C1-C2-O4-C5 -178°; C2-O4-C5-O6 -8°; S11-C12-C13-N14 -61°; C12-C13-N14-H36 64°; C12-C13-N15-O16 -178°", "relative_energy_kcal_per_mol": 0.54}
{"conformer": "4", "shape": "C1-C2-O4-C5 65°; C2-O4-C5-O6 -4°; S11-C12-C13-N14 -53°; C12-C13-N14-H36 -174°; C12-C13-N15-O16 -76°", "relative_energy_kcal_per_mol": 1.45}
{"conformer": "5", "shape": "C1-C2-O4-C5 -63°; C2-O4-C5-O6 -1°; S11-C12-C13-N14 58°; C12-C13-N14-H36 177°; C12-C13-N15-O16 -176°", "relative_energy_kcal_per_mol": 2.74}

CC(C)(OC(=O)C#C[C@H]1CS[C@@H]([C@H](N)NO)C1)[C@H](CF)S(C)(=O)=O:

{"conformer": "1", "shape": "C1-C2-O4-C5 59°; C2-O4-C5-O6 6°; S11-C12-C13-N14 74°; C12-C13-N14-H36 -178°; C12-C13-N15-O16 -70°", "relative_energy_kcal_per_mol": 0.00}
{"conformer": "2", "shape": "C1-C2-O4-C5 180°; C2-O4-C5-O6 1°; S11-C12-C13-N14 -57°; C12-C13-N14-H36 74°; C12-C13-N15-O16 -81°", "relative_energy_kcal_per_mol": 4.31}
{"conformer": "3", "shape": "C1-C2-O4-C5 58°; C2-O4-C5-O6 6°; S11-C12-C13-N14 -57°; C12-C13-N14-H36 61°; C12-C13-N15-O16 -62°", "relative_energy_kcal_per_mol": 4.81}
{"conformer": "4", "shape": "C1-C2-O4-C5 60°; C2-O4-C5-O6 -1°; S11-C12-C13-N14 58°; C12-C13-N14-H36 -34°; C12-C13-N15-O16 179°; hydrogen bond O16-H···N14 2.09 Å", "relative_energy_kcal_per_mol": 5.05}
{"conformer": "5", "shape": "C1-C2-O4-C5 59°; C2-O4-C5-O6 5°; S11-C12-C13-N14 -60°; C12-C13-N14-H36 -177°; C12-C13-N15-O16 -175°", "relative_energy_kcal_per_mol": 5.61}

CC(C)(OC(F)(F)F)[C@H]1CCCNC1:

{"conformer": "1", "shape": "C1-C2-O4-C5 88°; C2-O4-C5-F6 -50°; C1-C2-C9-C10 176°; C2 on C9 equatorial", "relative_energy_kcal_per_mol": 0.00}
{"conformer": "2", "shape": "C1-C2-O4-C5 158°; C2-O4-C5-F6 -74°; C1-C2-C9-C10 -60°; C2 on C9 equatorial", "relative_energy_kcal_per_mol": 0.07}
{"conformer": "3", "shape": "C1-C2-O4-C5 81°; C2-O4-C5-F6 -167°; C1-C2-C9-C10 -69°; C2 on C9 equatorial", "relative_energy_kcal_per_mol": 0.12}
{"conformer": "4", "shape": "C1-C2-O4-C5 -84°; C2-O4-C5-F6 48°; C1-C2-C9-C10 167°; C2 on C9 axial; hydrogen bond N13-H···O4 2.27 Å", "relative_energy_kcal_per_mol": 2.33}
{"conformer": "5", "shape": "C1-C2-O4-C5 -73°; C2-O4-C5-F6 51°; C1-C2-C9-C10 -85°; C2 on C9 equatorial", "relative_energy_kcal_per_mol": 3.18}

CC(C)(OC(F)(F)F)c1cccnc1:

{"conformer": "1", "shape": "C1-C2-O4-C5 47°; C2-O4-C5-F6 42°; C1-C2-C9-C10 -164°", "relative_energy_kcal_per_mol": 0.00}
{"conformer": "2", "shape": "C1-C2-O4-C5 -166°; C2-O4-C5-F6 80°; C1-C2-C9-C10 108°", "relative_energy_kcal_per_mol": 0.41}
{"conformer": "3", "shape": "C1-C2-O4-C5 -86°; C2-O4-C5-F6 -74°; C1-C2-C9-C10 -123°", "relative_energy_kcal_per_mol": 0.78}
{"conformer": "4", "shape": "C1-C2-O4-C5 38°; C2-O4-C5-F6 166°; C1-C2-C9-C10 -65°", "relative_energy_kcal_per_mol": 1.43}

CC(C)(OCc1ccccc1)C(C)(C)N1CNc2ncccc21:

{"conformer": "1", "shape": "C1-C2-O4-C5 49°; C2-O4-C5-C6 -89°; O4-C5-C6-C7 146°; C1-C2-C12-C13 -179°; C2-C12-N15-C16 -112°", "relative_energy_kcal_per_mol": 0.00}
{"conformer": "2", "shape": "C1-C2-O4-C5 46°; C2-O4-C5-C6 166°; O4-C5-C6-C7 -27°; C1-C2-C12-C13 165°; C2-C12-N15-C16 79°", "relative_energy_kcal_per_mol": 0.80}
{"conformer": "3", "shape": "C1-C2-O4-C5 73°; C2-O4-C5-C6 91°; O4-C5-C6-C7 21°; C1-C2-C12-C13 -66°; C2-C12-N15-C16 -88°", "relative_energy_kcal_per_mol": 0.83}
{"conformer": "4", "shape": "C1-C2-O4-C5 -68°; C2-O4-C5-C6 -92°; O4-C5-C6-C7 144°; C1-C2-C12-C13 -64°; C2-C12-N15-C16 108°", "relative_energy_kcal_per_mol": 1.33}
{"conformer": "5", "shape": "C1-C2-O4-C5 -40°; C2-O4-C5-C6 -174°; O4-C5-C6-C7 -136°; C1-C2-C12-C13 -173°; C2-C12-N15-C16 -53°", "relative_energy_kcal_per_mol": 1.66}